**Calculated isomers of C12H14O2S (isolated molecules, 298.15 K, from a machine-learned potential, ±0.2 kcal/mol)**

isomer	ΔH relative to the lowest isomer listed (kcal/mol)
COc1ccc([C@@H]2C=C([S@@](C)=O)C2)cc1	0.0
COc1ccc([C@@H]2C=C([S@](C)=O)C2)cc1	0.2